## Acidities (computed, isolated molecules, 298.15 K, machine-learned potential, ±0.6 kcal/mol)

### CC(=O)NC1(C(N)=O)CCCCC1

ion formed: atom, deprotonation enthalpy (kcal/mol)
CC(=O)[N-]C1(C(N)=O)CCCCC1: N, 346.6
CC(=O)NC1(C([NH-])=O)CCCCC1: N, 351.3
[CH2-]C(=O)NC1(C(N)=O)CCCCC1: C, 364.2

### CC(=O)NC1(C(N)=O)CCCCC1S(C)(=O)=O

CC(=O)[N-]C1(C(N)=O)CCCCC1S(C)(=O)=O: N, 337.7
CC(=O)NC1(C([NH-])=O)CCCCC1S(C)(=O)=O: N, 346.2
[CH2-]S(=O)(=O)C1CCCCC1(NC(C)=O)C(N)=O: C, 353.4
CC(=O)NC1(C(N)=O)CCCC[C-]1S(C)(=O)=O: C, 358.8
[CH2-]C(=O)NC1(C(N)=O)CCCCC1S(C)(=O)=O: C, 359.5

### CC(=O)NC1(C)CCC1

CC(=O)[N-]C1(C)CCC1: N, 358.2
[CH2-]C(=O)NC1(C)CCC1: C, 375.5

### CC(=O)NC1(CCCc2nncs2)Cc2nn[nH]c2C1

CC(=O)NC1(CCCc2nncs2)Cc2nn[n-]c2C1: N, 335.8
CC(=O)[N-]C1(CCCc2nncs2)Cc2nn[nH]c2C1: N, 348.0
[CH2-]C(=O)NC1(CCCc2nncs2)Cc2nn[nH]c2C1: C, 363.0

### CC(=O)NC1(CCc2ccccc2)CCCCC1

CC(=O)[N-]C1(CCc2ccccc2)CCCCC1: N, 353.7
[CH2-]C(=O)NC1(CCc2ccccc2)CCCCC1: C, 371.5

### CC(=O)NC1(Cl)Cc2c(C=NO)n[nH]c2CC1F

CC(=O)NC1(Cl)Cc2c(C=NO)n[n-]c2CC1F: N, 332.9
CC(=O)[N-]C1(Cl)Cc2c(C=NO)n[nH]c2CC1F: N, 339.9
CC(=O)NC1(Cl)Cc2c(C=N[O-])n[nH]c2CC1F: O, 350.4
[CH2-]C(=O)NC1(Cl)Cc2c(C=NO)n[nH]c2CC1F: C, 357.6